# Tautomers (computed, gas phase, 298.15 K, ±1 to 3 kJ/mol)

{"tautomer_a": "C#CCNC(O)=C(N)S", "tautomer_b": "C#CCNC(=O)C(N)S", "delta_h_a_to_b_kj_per_mol": -101, "delta_g_a_to_b_kj_per_mol": -100, "b_at_equilibrium": ">99"}
{"tautomer_a": "C#CCN=C(O)C(N)S", "tautomer_b": "C#CCNC(=O)C(N)S", "delta_h_a_to_b_kj_per_mol": -57, "delta_g_a_to_b_kj_per_mol": -59, "b_at_equilibrium": ">99"}
{"tautomer_a": "C#CCNC(O)C(N)=S", "tautomer_b": "C#CCNC(=O)C(N)S", "delta_h_a_to_b_kj_per_mol": -29, "delta_g_a_to_b_kj_per_mol": -34, "b_at_equilibrium": ">99"}
{"tautomer_a": "C#CCNC(O)C(=N)S", "tautomer_b": "C#CCNC(=O)C(N)S", "delta_h_a_to_b_kj_per_mol": -70, "delta_g_a_to_b_kj_per_mol": -73, "b_at_equilibrium": ">99"}
{"tautomer_a": "C=CC(C=CC1CCC1)=CO", "tautomer_b": "C=CC(C=O)C=CC1CCC1", "delta_h_a_to_b_kj_per_mol": 7, "delta_g_a_to_b_kj_per_mol": 0, "b_at_equilibrium": 48}
{"tautomer_a": "O=C=C(CO)CC=C(O)O", "tautomer_b": "O=C=C(CO)CCC(=O)O", "delta_h_a_to_b_kj_per_mol": -93, "delta_g_a_to_b_kj_per_mol": -94, "b_at_equilibrium": ">99"}
{"tautomer_a": "OCC(C=C(O)O)CO", "tautomer_b": "O=C(O)CC(CO)CO", "delta_h_a_to_b_kj_per_mol": -102, "delta_g_a_to_b_kj_per_mol": -98, "b_at_equilibrium": ">99"}
{"tautomer_a": "CSc1cc2c(o1)CC(=O)C=C2", "tautomer_b": "CSc1cc2ccc(O)cc2o1", "delta_h_a_to_b_kj_per_mol": -58, "delta_g_a_to_b_kj_per_mol": -55, "b_at_equilibrium": ">99"}
{"tautomer_a": "C=C(O)Nc1cccc(C(=O)CC(=O)O)c1", "tautomer_b": "CC(=O)Nc1cccc(C(=O)CC(=O)O)c1", "delta_h_a_to_b_kj_per_mol": -102, "delta_g_a_to_b_kj_per_mol": -104, "b_at_equilibrium": ">99"}
{"tautomer_a": "CC(=O)Nc1cccc(C(O)=CC(=O)O)c1", "tautomer_b": "CC(=O)Nc1cccc(C(=O)CC(=O)O)c1", "delta_h_a_to_b_kj_per_mol": 10, "delta_g_a_to_b_kj_per_mol": 7, "b_at_equilibrium": 6}
{"tautomer_a": "CC(O)=Nc1cccc(C(=O)CC(=O)O)c1", "tautomer_b": "CC(=O)Nc1cccc(C(=O)CC(=O)O)c1", "delta_h_a_to_b_kj_per_mol": -41, "delta_g_a_to_b_kj_per_mol": -44, "b_at_equilibrium": ">99"}
{"tautomer_a": "C=C(O)Nc1cccc(C(O)=CC(=O)O)c1", "tautomer_b": "CC(=O)Nc1cccc(C(=O)CC(=O)O)c1", "delta_h_a_to_b_kj_per_mol": -92, "delta_g_a_to_b_kj_per_mol": -98, "b_at_equilibrium": ">99"}
{"tautomer_a": "COCC=O", "tautomer_b": "COC=CO", "delta_h_a_to_b_kj_per_mol": 20, "delta_g_a_to_b_kj_per_mol": 22, "b_at_equilibrium": "<1"}